## Conformers (calculated, gas phase, atoms numbered as in the SMILES, hydrogens last, ±0.004 eV)

### CC(C)(C)O/N=C\c1cc(CN)ccn1

| conformer | shape | ΔE (eV) |
| --- | --- | --- |
| 1 | C1-C2-O5-N6 180°; C2-O5-N6-C7 -179°; N6-C7-C8-C9 -2°; C9-C10-C11-N12 -156°; C10-C11-N12-H29 70° | 0.000 |
| 2 | C1-C2-O5-N6 61°; C2-O5-N6-C7 -179°; N6-C7-C8-C9 -5°; C9-C10-C11-N12 74°; C10-C11-N12-H29 -59° | 0.013 |
| 3 | C1-C2-O5-N6 -63°; C2-O5-N6-C7 179°; N6-C7-C8-C9 -1°; C9-C10-C11-N12 85°; C10-C11-N12-H29 -58° | 0.014 |

### CNC(=O)NCNC(C)=O

| conformer | shape | ΔE (eV) |
| --- | --- | --- |
| 1 | C1-N2-C3-O4 10°; N2-C3-N5-C6 -168°; C3-N5-C6-N7 66°; N5-C6-N7-C8 67°; C6-N7-C8-C9 -173° | 0.000 |
| 2 | C1-N2-C3-O4 -168°; N2-C3-N5-C6 167°; C3-N5-C6-N7 -66°; N5-C6-N7-C8 -66°; C6-N7-C8-C9 173° | 0.037 |
| 3 | C1-N2-C3-O4 -7°; N2-C3-N5-C6 18°; C3-N5-C6-N7 -103°; N5-C6-N7-C8 89°; C6-N7-C8-C9 -178°; hydrogen bond N2-H···O10 1.91 Å | 0.063 |

### N#Cc1ccc(-c2ccc(CCO)cc2)cc1

| conformer | shape | ΔE (eV) |
| --- | --- | --- |
| 1 | C5-C6-C7-C8 142°; C9-C10-C11-C12 -84°; C10-C11-C12-O13 -62°; C11-C12-O13-H26 61° | 0.000 |
| 2 | C5-C6-C7-C8 -141°; C9-C10-C11-C12 -83°; C10-C11-C12-O13 -180°; C11-C12-O13-H26 -180° | 0.043 |
| 3 | C5-C6-C7-C8 143°; C9-C10-C11-C12 -79°; C10-C11-C12-O13 68°; C11-C12-O13-H26 -173° | 0.047 |
| 4 | C5-C6-C7-C8 -142°; C9-C10-C11-C12 -57°; C10-C11-C12-O13 72°; C11-C12-O13-H26 71° | 0.092 |